# Conformers, calculated (isolated molecules, atoms numbered as in the SMILES, hydrogens last, ±0.4 kJ/mol)

## O/N=C\[C@H]1CN[C@H]2S[C@@H](O)SC[C@H]2C1

| conformer | shape | relative energy (kJ/mol) |
| --- | --- | --- |
| 1 | H15-O1-N2-C3 -178°; N2-C3-C4-C5 139°; S8-C9-O10-H23 53° | 0.00 |
| 2 | H15-O1-N2-C3 -179°; N2-C3-C4-C5 128°; S8-C9-O10-H23 56° | 0.36 |
| 3 | H15-O1-N2-C3 -178°; N2-C3-C4-C5 163°; S8-C9-O10-H23 72° | 7.26 |
| 4 | H15-O1-N2-C3 180°; N2-C3-C4-C5 -61°; S8-C9-O10-H23 52° | 7.58 |
| 5 | H15-O1-N2-C3 -180°; N2-C3-C4-C5 -62°; S8-C9-O10-H23 -176° | 11.11 |

## O/N=C/[C@H]1CN[C@@H]2SCCC[C@H]2C1

| conformer | shape | relative energy (kJ/mol) |
| --- | --- | --- |
| 1 | H14-O1-N2-C3 -179°; N2-C3-C4-C5 -1°; C3 on C4 equatorial; S8 on C7 equatorial; C11 on C12 equatorial; N6 on C7 equatorial; C13 on C12 equatorial | 0.00 |
| 2 | H14-O1-N2-C3 180°; N2-C3-C4-C5 120°; C3 on C4 equatorial; S8 on C7 equatorial; C11 on C12 equatorial; N6 on C7 equatorial; C13 on C12 equatorial | 0.14 |
| 3 | H14-O1-N2-C3 180°; N2-C3-C4-C5 -120°; C3 on C4 equatorial; S8 on C7 equatorial; C11 on C12 equatorial; N6 on C7 equatorial; C13 on C12 equatorial | 0.25 |
| 4 | H14-O1-N2-C3 -180°; N2-C3-C4-C5 -1°; C3 on C4 equatorial; S8 on C7 equatorial; C11 on C12 equatorial; N6 on C7 equatorial; C13 on C12 equatorial | 3.57 |

## O/N=C\[C@H]1CN[C@H]2SCCC[C@H]2C1

| conformer | shape | relative energy (kJ/mol) |
| --- | --- | --- |
| 1 | H14-O1-N2-C3 178°; N2-C3-C4-C5 84°; C3 on C4 equatorial; S8 on C7 axial; C11 on C12 equatorial; N6 on C7 equatorial; C13 on C12 axial | 0.00 |
| 2 | H14-O1-N2-C3 -179°; N2-C3-C4-C5 157° | 19.06 |
| 3 | H14-O1-N2-C3 178°; N2-C3-C4-C5 86° | 26.89 |
| 4 | H14-O1-N2-C3 179°; N2-C3-C4-C5 84° | 28.43 |
| 5 | H14-O1-N2-C3 -180°; N2-C3-C4-C5 -61° | 28.65 |

## O/N=C/[C@H]1CNCOC1

| conformer | shape | relative energy (kJ/mol) |
| --- | --- | --- |
| 1 | H10-O1-N2-C3 180°; N2-C3-C4-C5 2°; C3 on C4 axial | 0.00 |
| 2 | H10-O1-N2-C3 -179°; N2-C3-C4-C5 113°; C3 on C4 axial | 3.52 |
| 3 | H10-O1-N2-C3 -180°; N2-C3-C4-C5 114° | 24.69 |

## O/N=C\[C@H]1CNCOC1

| conformer | shape | relative energy (kJ/mol) |
| --- | --- | --- |
| 1 | H10-O1-N2-C3 179°; N2-C3-C4-C5 110°; C3 on C4 equatorial | 0.00 |
| 2 | H10-O1-N2-C3 180°; N2-C3-C4-C5 -63°; C3 on C4 equatorial | 5.08 |
| 3 | H10-O1-N2-C3 179°; N2-C3-C4-C5 -51°; hydrogen bond N6-H···O1 2.23 Å | 6.59 |
| 4 | H10-O1-N2-C3 179°; N2-C3-C4-C5 80° | 7.20 |

## O/N=C\[C@H]1CNCc2occc21

| conformer | shape | relative energy (kJ/mol) |
| --- | --- | --- |
| 1 | H13-O1-N2-C3 178°; N2-C3-C4-C5 84° | 0.00 |
| 2 | H13-O1-N2-C3 178°; N2-C3-C4-C5 82° | 3.41 |
| 3 | H13-O1-N2-C3 -178°; N2-C3-C4-C5 -69° | 10.68 |
| 4 | H13-O1-N2-C3 180°; N2-C3-C4-C5 -39°; hydrogen bond N6-H···O1 2.09 Å | 12.81 |